Tautomers (calculated, isolated molecules, 298.15 K, ±3 kJ/mol):

{"tautomer_a": "Oc1cccc(Cc2ccccc2)c1", "tautomer_b": "O=C1C=CCC(=Cc2ccccc2)C1", "delta_h_a_to_b_kj_per_mol": 83.3, "delta_g_a_to_b_kj_per_mol": 82.3}
{"tautomer_a": "Oc1cccc(Cc2ccccc2)c1", "tautomer_b": "O=C1C=C(Cc2ccccc2)C=CC1", "delta_h_a_to_b_kj_per_mol": 68.5, "delta_g_a_to_b_kj_per_mol": 65.3}
{"tautomer_a": "Oc1cccc(Cc2ccccc2)c1", "tautomer_b": "OC1=CC(=Cc2ccccc2)CC=C1", "delta_h_a_to_b_kj_per_mol": 111.7, "delta_g_a_to_b_kj_per_mol": 110.6}
{"tautomer_a": "Oc1cccc(Cc2ccccc2)c1", "tautomer_b": "OC1=CC=CC(=Cc2ccccc2)C1", "delta_h_a_to_b_kj_per_mol": 112.6, "delta_g_a_to_b_kj_per_mol": 109.4}
{"tautomer_a": "Oc1cccc(Cl)c1", "tautomer_b": "O=C1C=CC=C(Cl)C1", "delta_h_a_to_b_kj_per_mol": 71.1, "delta_g_a_to_b_kj_per_mol": 67.6}